**Computed reaction enthalpies from bond strengths (gas phase, 298.15 K, bond dissociation enthalpies in kJ/mol, ±2 kJ/mol)**

CC(C#N)N1CCCC(C=O)C1 + hydrogen, [H][H] -> CCN1CCCC(C=O)C1 + hydrogen cyanide, C#N
Broken: C-C in CC(C#N)N1CCCC(C=O)C1 471.1, H-H in hydrogen, [H][H] 435.4
Formed: C-H in CCN1CCCC(C=O)C1 386.7, C-H in hydrogen cyanide, C#N 528.3
ΔH = 906.5 - 915.0 = -8.5 kJ/mol